**Bonds broken and formed, computed (gas phase, 298.15 K, bond dissociation enthalpies in kcal/mol, ±0.5 kcal/mol)**

CS(=O)(=O)C1CCC(S)CC1 + F -> CS(=O)(=O)C1CCC(F)CC1 + S
Broken: C-S in CS(=O)(=O)C1CCC(S)CC1 74.8, F-H in F 136.3
Formed: C-F in CS(=O)(=O)C1CCC(F)CC1 115.4, S-H in S 90.9
ΔH = 211.1 - 206.3 = 4.8 kcal/mol